**Bonds broken and formed (computed, gas phase, 298.15 K, bond dissociation enthalpies in kcal/mol, machine-learned potential, ±0.5 kcal/mol)**

C=C(O)Cc1ccco1 + [H][H] → c1ccoc1 + C=C(C)O: ΔH -6.7 kcal/mol
  broken: C-C in C=C(O)Cc1ccco1 99.3, H-H in [H][H] 104.1
  formed: C-H in c1ccoc1 119.9, C-H in C=C(C)O 90.2

C=CCC(=C)O + OO → O + C=CC(O)C(=C)O: ΔH -63.6 kcal/mol
  broken: H-C in C=CCC(=C)O 77.7, O-O in OO 50.1
  formed: H-O in O 118.6, C-O in C=CC(O)C(=C)O 72.8

C=CCCC(=C)O + O → C=CCCC(O)=CO + [H][H]: ΔH 18.2 kcal/mol
  broken: C-H in C=CCCC(=C)O 113.4, O-H in O 118.6
  formed: C-O in C=CCCC(O)=CO 109.7, H-H in [H][H] 104.1

CC(=O)C=C(O)CCN + [H][H] → CCC(O)=CC(C)=O + N: ΔH -18.7 kcal/mol
  broken: C-N in CC(=O)C=C(O)CCN 86.5, H-H in [H][H] 104.1
  formed: C-H in CCC(O)=CC(C)=O 102.1, N-H in N 107.2

CC(=O)CC=C(C)O + [H][H] → C + CC(=O)CC=CO: ΔH -7.0 kcal/mol
  broken: C-C in CC(=O)CC=C(C)O 103.5, H-H in [H][H] 104.1
  formed: C-H in C 104.7, C-H in CC(=O)CC=CO 109.9